## Molecules in contact, computed (gas phase, best geometry found, against the relaxed molecules far apart, machine-learned potential, ±0.004 eV)

pair	interaction energy (eV)
C[S@@](=O)CN with methane, C	-0.016
dimethylamine, CNC with nitrogen, N#N	-0.053
fluorobenzene, Fc1ccccc1 with cyclopentadiene, C1=CCC=C1	-0.154
C#CCC(=N)N with chlorobenzene, Clc1ccccc1	-0.201
CC#C[C@@H](C)F with water, O	-0.205
OCCCO with toluene, Cc1ccccc1	-0.292
O=CC[C@@H](O)Cl with N-methylacetamide, CNC(C)=O	-0.479
hydronium, [OH3+] with water, O	-1.466